Interaction energies, calculated (gas phase, molecules kept rigid in the shapes that they have in contact, zero with the same shapes far apart, machine-learned potential, ±0.4 kJ/mol)

C1=COCC1 and methyl formate (COC=O), O···C

distance (Å): energy (kJ/mol)
2.52: -7.2
2.72: -18.0
2.92: -20.5
3.12: -19.2
3.32: -16.6
3.62: -12.5
3.92: -9.1
4.42: -5.3
4.92: -3.2
5.92: -1.3
6.92: -0.7
8.92: -0.2

CC[C@@H](O)CO and ethylene oxide (C1CO1), H···O

1.47: -6.9
1.67: -26.8
1.87: -31.0
2.07: -28.9
2.27: -24.7
2.57: -18.3
2.87: -13.2
3.37: -7.8
3.87: -4.8
4.87: -2.1
5.87: -1.1
7.87: -0.4

N[C@@H]1CC[C@@H]1S and phenol (Oc1ccccc1), S···H

1.95: -20.4
2.15: -33.7
2.35: -36.8
2.55: -35.0
2.75: -31.1
3.05: -24.4
3.35: -18.4
3.85: -11.0
4.35: -6.5
5.35: -2.4
6.35: -1.0
8.35: -0.3

[SiH3][C@@H]1C=COC1 and bromomethane (CBr), Si···Br

3.72: -11.7
3.92: -15.9
4.12: -17.0
4.32: -16.3
4.52: -14.7
4.82: -11.8
5.12: -9.1
5.62: -5.8
6.12: -3.7
7.12: -1.7
8.12: -0.8
10.12: -0.3

OC=O and tetrahydrofuran (C1CCOC1), C···O

2.70: -7.7
2.90: -18.3
3.10: -20.6
3.30: -19.4
3.50: -16.8
3.80: -12.8
4.10: -9.5
4.60: -5.8
5.10: -3.6
6.10: -1.6
7.10: -0.9
9.10: -0.3

OCCC(F)F and acetylene (C#C), H···C

2.01: -12.1
2.21: -19.2
2.41: -20.8
2.61: -19.9
2.81: -17.8
3.11: -14.2
3.41: -10.8
3.91: -6.8
4.41: -4.2
5.41: -1.7
6.41: -0.7
8.41: -0.2